Computed geometry and vibrations (gas phase, Å, at the energy minimum):

**C/N=C(/O)CCOC, C5H11NO2**

Frequencies (harmonic, cm-1): 44, 67, 78, 100, 205, 230, 271, 278, 326, 451, 457, 571, 585, 691, 794, 861, 1008, 1030, 1070, 1083, 1120, 1149, 1171, 1185, 1202, 1247, 1278, 1299, 1352, 1403, 1425, 1444, 1477, 1482, 1500, 1506, 1513, 1526, 1532, 1766, 2991, 2998, 3021, 3034, 3054, 3073, 3092, 3130, 3135, 3142, 3771
Zero-point energy: 431.9 kJ/mol
Entropy at 298.15 K (vibrations below 60 cm^-1 counted as 60): 407.8 J/(mol K)
Rotational constants (GHz): 2.806, 1.346, 1.103

19
C/N=C(/O)CCOC C5H11NO2
C 1.585 1.803 0.762
N 1.250 0.701 1.651
C 0.967 -0.423 1.149
O 0.615 -1.444 1.974
C 0.939 -0.860 -0.285
C -0.482 -1.006 -0.794
O -1.080 0.271 -0.799
C -2.440 0.206 -1.161
H 1.673 2.708 1.355
H 0.818 1.959 0.003
H 2.543 1.638 0.264
H 0.620 -1.067 2.863
H 1.474 -0.146 -0.907
H 1.437 -1.827 -0.356
H -0.477 -1.424 -1.808
H -1.047 -1.687 -0.147
H -2.830 1.219 -1.142
H -2.562 -0.209 -2.166
H -3.004 -0.412 -0.456

**FC(F)[C@@H]1[C@H](F)COC[C@H]1Cl, C6H8ClF3O**

Frequencies (harmonic, cm-1): 62, 80, 146, 155, 184, 230, 273, 295, 363, 389, 448, 476, 503, 569, 719, 759, 831, 870, 909, 947, 993, 1015, 1056, 1080, 1131, 1147, 1150, 1200, 1202, 1241, 1257, 1299, 1323, 1340, 1365, 1380, 1395, 1398, 1418, 1425, 1435, 1488, 1506, 2993, 2995, 3041, 3088, 3120, 3127, 3132, 3138
Zero-point energy: 377.3 kJ/mol
Entropy at 298.15 K (vibrations below 60 cm^-1 counted as 60): 417.7 J/(mol K)
Rotational constants (GHz): 1.043, 0.965, 0.591

19
FC(F)[C@@H]1[C@H](F)COC[C@H]1Cl C6H8ClF3O
F 0.700 -1.219 2.374
C 0.292 -1.777 1.211
F 1.301 -2.573 0.763
C -0.013 -0.721 0.166
C 1.231 -0.011 -0.362
F 1.896 0.606 0.684
C 0.847 1.045 -1.376
O -0.088 1.962 -0.849
C -1.284 1.325 -0.462
C -1.016 0.317 0.645
Cl -2.570 -0.456 1.081
H -0.566 -2.409 1.425
H -0.455 -1.254 -0.682
H 1.915 -0.734 -0.806
H 1.725 1.621 -1.653
H 0.443 0.551 -2.269
H -1.745 0.809 -1.314
H -1.961 2.100 -0.113
H -0.652 0.818 1.537

**FC(F)[C@H]1[C@H](Cl)COC[C@@H]1F, C6H8ClF3O**

Frequencies (harmonic, cm-1): 52, 70, 148, 168, 186, 209, 312, 350, 369, 374, 426, 442, 501, 541, 582, 726, 818, 874, 950, 980, 1009, 1070, 1089, 1114, 1141, 1153, 1164, 1184, 1185, 1218, 1252, 1294, 1311, 1339, 1348, 1378, 1391, 1403, 1417, 1433, 1440, 1503, 1514, 3007, 3009, 3060, 3090, 3111, 3119, 3134, 3137
Zero-point energy: 377.4 kJ/mol
Entropy at 298.15 K (vibrations below 60 cm^-1 counted as 60): 419.2 J/(mol K)
Rotational constants (GHz): 1.040, 0.908, 0.563

19
FC(F)[C@H]1[C@H](Cl)COC[C@@H]1F C6H8ClF3O
F -2.113 1.963 0.959
C -0.787 1.717 1.044
F -0.541 1.261 2.306
C -0.359 0.668 0.035
C 1.153 0.462 0.093
Cl 2.012 1.944 -0.427
C 1.589 -0.678 -0.811
O 0.924 -1.866 -0.441
C -0.467 -1.745 -0.649
C -1.053 -0.674 0.254
F -2.395 -0.560 -0.065
H -0.255 2.659 0.923
H -0.628 1.032 -0.960
H 1.471 0.264 1.114
H 1.372 -0.420 -1.854
H 2.655 -0.857 -0.706
H -0.684 -1.487 -1.692
H -0.914 -2.709 -0.423
H -0.982 -0.976 1.299

**C#C/C=C/C=C/C=C/C=O, C9H8O**

Frequencies (harmonic, cm-1): 42, 56, 104, 136, 155, 211, 241, 259, 293, 373, 397, 473, 526, 546, 624, 631, 658, 809, 856, 903, 948, 987, 1012, 1021, 1034, 1129, 1169, 1182, 1215, 1267, 1317, 1320, 1328, 1352, 1419, 1615, 1659, 1671, 1740, 2153, 2922, 3139, 3148, 3161, 3163, 3175, 3184, 3461
Zero-point energy: 360.0 kJ/mol
Entropy at 298.15 K (vibrations below 60 cm^-1 counted as 60): 424.5 J/(mol K)
Rotational constants (GHz): 16.621, 0.304, 0.298

18
C#C/C=C/C=C/C=C/C=O C9H8O
C -0.178 5.241 -1.020
C -0.382 4.050 -1.043
C -0.644 2.655 -1.092
C -0.018 1.755 -0.308
C -0.296 0.343 -0.366
C 0.318 -0.570 0.417
C 0.030 -1.979 0.349
C 0.623 -2.915 1.115
C 0.267 -4.326 0.974
O 0.765 -5.221 1.623
H 0.006 6.286 -0.992
H -1.390 2.320 -1.803
H 0.727 2.096 0.401
H -1.042 0.010 -1.080
H 1.064 -0.244 1.133
H -0.718 -2.297 -0.372
H 1.375 -2.662 1.851
H -0.507 -4.541 0.215

**C#C/C=C/C=C\C=C/C=O, C9H8O**

Frequencies (harmonic, cm-1): 35, 69, 119, 128, 149, 152, 218, 305, 329, 391, 405, 504, 520, 586, 625, 658, 734, 761, 826, 868, 959, 976, 999, 1008, 1023, 1029, 1103, 1182, 1239, 1269, 1293, 1332, 1383, 1436, 1474, 1593, 1652, 1659, 1731, 2153, 2968, 3160, 3164, 3172, 3192, 3196, 3202, 3461
Zero-point energy: 361.2 kJ/mol
Entropy at 298.15 K (vibrations below 60 cm^-1 counted as 60): 425.7 J/(mol K)
Rotational constants (GHz): 6.594, 0.371, 0.351

18
C#C/C=C/C=C\C=C/C=O C9H8O
C 3.869 -1.768 2.435
C 3.095 -0.904 2.099
C 2.196 0.127 1.716
C 1.163 -0.070 0.871
C 0.267 0.998 0.499
C -0.793 0.907 -0.338
C -1.209 -0.303 -1.013
C -2.258 -0.434 -1.854
C -3.174 0.642 -2.238
O -4.104 0.467 -2.998
H 4.546 -2.532 2.726
H 2.367 1.111 2.135
H 1.013 -1.062 0.466
H 0.476 1.964 0.943
H -1.364 1.807 -0.511
H -0.621 -1.193 -0.825
H -2.473 -1.395 -2.302
H -2.995 1.640 -1.810

**C#C/C=C/C=C\C=C\C=O, C9H8O**

Frequencies (harmonic, cm-1): 57, 71, 109, 134, 137, 181, 241, 261, 314, 394, 417, 512, 516, 552, 626, 658, 688, 778, 859, 875, 957, 991, 1011, 1024, 1027, 1048, 1139, 1184, 1230, 1273, 1289, 1316, 1348, 1409, 1452, 1603, 1654, 1666, 1741, 2153, 2921, 3154, 3160, 3162, 3178, 3183, 3192, 3460
Zero-point energy: 360.7 kJ/mol
Entropy at 298.15 K (vibrations below 60 cm^-1 counted as 60): 428.0 J/(mol K)
Rotational constants (GHz): 3.506, 0.395, 0.355

18
C#C/C=C/C=C\C=C\C=O C9H8O
C 0.005 -4.447 -1.665
C 0.189 -3.651 -0.775
C 0.415 -2.742 0.293
C 0.231 -1.410 0.187
C 0.471 -0.518 1.296
C 0.310 0.825 1.291
C -0.135 1.616 0.169
C -0.285 2.954 0.217
C -0.743 3.693 -0.959
O -0.903 4.895 -0.986
H -0.158 -5.140 -2.453
H 0.753 -3.163 1.233
H -0.108 -1.008 -0.758
H 0.812 -0.984 2.213
H 0.530 1.369 2.201
H -0.364 1.113 -0.764
H -0.077 3.524 1.113
H -0.943 3.075 -1.853